A distorted molecule: computed positions (bohr), displacements from the relaxed shape (bohr), forces (hartree/bohr, ±0.00018) and work on the way back, half of force times distance (hartree); atoms in the order of the SMILES, hydrogens last

COCCC(=C=O)C(F)(F)F

{"atoms": ["C", "O", "C", "C", "C", "C", "O", "C", "F", "F", "F", "H", "H", "H", "H", "H", "H", "H"],
 "positions": [[3.684, 0.493, 3.835], [2.251, 1.179, 1.686], [2.282, -0.79, -0.174], [0.388, -0.056, -2.216], [-2.245, 0.338, -1.092], [-2.708, 1.338, 1.171], [-3.252, 2.16, 3.066], [-4.405, -0.402, -2.663], [-4.501, 0.848, -4.901], [-6.617, 0.13, -1.411], [-4.406, -2.845, -3.235], [3.494, 2.102, 5.151], [2.983, -1.215, 4.656], [5.735, 0.283, 3.352], [1.793, -2.626, 0.633], [4.163, -0.942, -1.029], [0.313, -1.501, -3.621], [1.089, 1.633, -3.151]],
 "displacements": [[-0.014, -0.012, 0.034], [-0.003, 0.046, 0.037], [-0.008, -0.003, 0.024], [-0.007, -0.008, -0.019], [-0.034, 0.015, 0.005], [-0.032, 0.001, 0.03], [-0.03, -0.044, -0.004], [0.038, -0.016, -0.027], [-0.018, 0.012, -0.041], [0.003, 0.013, 0.045], [0.044, 0.015, -0.021], [-0.049, 0.031, 0.034], [0.002, -0.001, -0.039], [0.051, 0.059, 0.05], [0.031, -0.027, -0.024], [-0.02, 0.03, -0.015], [0.029, 0.043, -0.014], [0.059, -0.03, 0.002]],
 "forces": [[0.0178, 0.0282, -0.0038], [0.0001, -0.0177, -0.0109], [-0.0009, 0.0115, -0.0069], [0.0008, 0.0119, 0.025], [0.018, 0.0011, -0.0033], [0.0122, -0.0233, -0.0544], [-0.0121, 0.0201, 0.0459], [-0.0232, 0.0181, 0.0079], [0.0011, -0.006, 0.0101], [0.0132, -0.0071, -0.0131], [-0.002, -0.0054, -0.0021], [0.0015, -0.0118, -0.0038], [-0.0043, -0.0122, 0.0076], [-0.0158, -0.0004, 0.0029], [-0.0015, 0.001, 0.0047], [0.0005, 0.0003, 0.0029], [-0.0029, -0.0125, -0.0084], [-0.0024, 0.0042, -0.0003]],
 "work": [[0.0004], [0.0006], [0.0001], [0.0003], [0.0003], [0.001], [0.0004], [0.0007], [0.0003], [0.0003], [0.0001], [0.0003], [0.0001], [0.0003], [0.0001], [0.0], [0.0003], [0.0001]]}

Sum of the work: 0.0056 hartree. Energy above the relaxed shape: 0.0057 hartree